# Reaction enthalpies from bond strengths, computed (isolated molecules, 298.15 K, bond dissociation enthalpies in kJ/mol, ±2 kJ/mol)

O=c1ccn(O)cc1 + chlorine (ClCl) -> O=c1ccn(O)cc1Cl + hydrogen chloride (Cl)
Broken: C-H in O=c1ccn(O)cc1 484.9, Cl-Cl in chlorine (ClCl) 242.0
Formed: C-Cl in O=c1ccn(O)cc1Cl 407.2, H-Cl in hydrogen chloride (Cl) 431.1
ΔH = 726.9 - 838.3 = -111.4 kJ/mol